Deprotonation enthalpies of CC(CNO)C1CCC(P(C)C)O1 (computed, isolated molecules, 298.15 K, ±0.6 kcal/mol):

| ion formed | atom | deprotonation enthalpy (kcal/mol) |
| --- | --- | --- |
| CC(CN[O-])C1CCC(P(C)C)O1 | O | 373.3 |
| CC(C[N-]O)C1CCC(P(C)C)O1 | N | 383.4 |